# Computed bond lengths and angles (isolated molecules, atoms numbered as in the SMILES, hydrogens last)

## CSc1ccc2cc(NC(C)=O)oc2c1

{"bond": "C1-S2", "length_angstrom": 1.808}
{"bond": "S2-C3", "length_angstrom": 1.771}
{"bond": "C3:C4", "length_angstrom": 1.405}
{"bond": "C4:C5", "length_angstrom": 1.387}
{"bond": "C5:C6", "length_angstrom": 1.397}
{"bond": "C6:C7", "length_angstrom": 1.442}
{"bond": "C7:C8", "length_angstrom": 1.354}
{"bond": "C8-N9", "length_angstrom": 1.380}
{"bond": "N9-C10", "length_angstrom": 1.375}
{"bond": "C10-C11", "length_angstrom": 1.507}
{"bond": "C10=O12", "length_angstrom": 1.212}
{"bond": "C8:O13", "length_angstrom": 1.366}
{"bond": "O13:C14", "length_angstrom": 1.372}
{"bond": "C14:C15", "length_angstrom": 1.380}
{"bond": "C15:C3", "length_angstrom": 1.394}
{"bond": "C14:C6", "length_angstrom": 1.396}

{"angle": "C1-S2-C3", "value_degrees": 99.5}
{"angle": "S2-C3-C4", "value_degrees": 120.0}
{"angle": "S2-C3-C15", "value_degrees": 119.4}
{"angle": "C4-C3-C15", "value_degrees": 120.7}
{"angle": "C3-C4-C5", "value_degrees": 121.6}
{"angle": "C4-C5-C6", "value_degrees": 118.5}
{"angle": "C5-C6-C7", "value_degrees": 135.4}
{"angle": "C5-C6-C14", "value_degrees": 118.4}
{"angle": "C7-C6-C14", "value_degrees": 106.2}
{"angle": "C6-C7-C8", "value_degrees": 104.8}
{"angle": "C7-C8-N9", "value_degrees": 134.3}
{"angle": "C7-C8-O13", "value_degrees": 113.4}
{"angle": "N9-C8-O13", "value_degrees": 112.2}
{"angle": "C8-N9-C10", "value_degrees": 124.3}

## CSc1ccc2cc(OC(C)=O)oc2c1

{"bond": "C1-S2", "length_angstrom": 1.794}
{"bond": "S2-C3", "length_angstrom": 1.760}
{"bond": "C3:C4", "length_angstrom": 1.410}
{"bond": "C4:C5", "length_angstrom": 1.383}
{"bond": "C5:C6", "length_angstrom": 1.398}
{"bond": "C6:C7", "length_angstrom": 1.444}
{"bond": "C7:C8", "length_angstrom": 1.353}
{"bond": "C8-O9", "length_angstrom": 1.353}
{"bond": "O9-C10", "length_angstrom": 1.370}
{"bond": "C10-C11", "length_angstrom": 1.496}
{"bond": "C10=O12", "length_angstrom": 1.196}
{"bond": "C8:O13", "length_angstrom": 1.359}
{"bond": "O13:C14", "length_angstrom": 1.369}
{"bond": "C14:C15", "length_angstrom": 1.384}
{"bond": "C15:C3", "length_angstrom": 1.392}
{"bond": "C14:C6", "length_angstrom": 1.392}

{"angle": "C1-S2-C3", "value_degrees": 102.5}
{"angle": "S2-C3-C4", "value_degrees": 115.8}
{"angle": "S2-C3-C15", "value_degrees": 123.7}
{"angle": "C4-C3-C15", "value_degrees": 120.5}
{"angle": "C3-C4-C5", "value_degrees": 121.8}
{"angle": "C4-C5-C6", "value_degrees": 118.6}
{"angle": "C5-C6-C7", "value_degrees": 135.7}
{"angle": "C5-C6-C14", "value_degrees": 118.1}
{"angle": "C7-C6-C14", "value_degrees": 106.2}
{"angle": "C6-C7-C8", "value_degrees": 104.4}
{"angle": "C7-C8-O9", "value_degrees": 136.4}
{"angle": "C7-C8-O13", "value_degrees": 113.8}
{"angle": "O9-C8-O13", "value_degrees": 109.8}
{"angle": "C8-O9-C10", "value_degrees": 120.0}

## Cc1cc2ccc(Br)cc2o1

{"bond": "C1-C2", "length_angstrom": 1.480}
{"bond": "C2:C3", "length_angstrom": 1.353}
{"bond": "C3:C4", "length_angstrom": 1.440}
{"bond": "C4:C5", "length_angstrom": 1.396}
{"bond": "C5:C6", "length_angstrom": 1.387}
{"bond": "C6:C7", "length_angstrom": 1.399}
{"bond": "C7-Br8", "length_angstrom": 1.890}
{"bond": "C7:C9", "length_angstrom": 1.386}
{"bond": "C9:C10", "length_angstrom": 1.384}
{"bond": "C10:O11", "length_angstrom": 1.362}
{"bond": "O11:C2", "length_angstrom": 1.376}
{"bond": "C10:C4", "length_angstrom": 1.397}

{"angle": "C1-C2-C3", "value_degrees": 133.0}
{"angle": "C1-C2-O11", "value_degrees": 115.5}
{"angle": "C3-C2-O11", "value_degrees": 111.5}
{"angle": "C2-C3-C4", "value_degrees": 106.4}
{"angle": "C3-C4-C5", "value_degrees": 136.0}
{"angle": "C3-C4-C10", "value_degrees": 105.2}
{"angle": "C5-C4-C10", "value_degrees": 118.8}
{"angle": "C4-C5-C6", "value_degrees": 118.8}
{"angle": "C5-C6-C7", "value_degrees": 120.2}
{"angle": "C6-C7-Br8", "value_degrees": 118.6}
{"angle": "C6-C7-C9", "value_degrees": 122.7}
{"angle": "Br8-C7-C9", "value_degrees": 118.7}
{"angle": "C7-C9-C10", "value_degrees": 115.4}
{"angle": "C9-C10-O11", "value_degrees": 125.3}

## Cc1cc2ccc(C#N)cc2o1

{"bond": "C1-C2", "length_angstrom": 1.480}
{"bond": "C2:C3", "length_angstrom": 1.354}
{"bond": "C3:C4", "length_angstrom": 1.438}
{"bond": "C4:C5", "length_angstrom": 1.397}
{"bond": "C5:C6", "length_angstrom": 1.384}
{"bond": "C6:C7", "length_angstrom": 1.407}
{"bond": "C7-C8", "length_angstrom": 1.434}
{"bond": "C8#N9", "length_angstrom": 1.158}
{"bond": "C7:C10", "length_angstrom": 1.395}
{"bond": "C10:C11", "length_angstrom": 1.380}
{"bond": "C11:O12", "length_angstrom": 1.361}
{"bond": "O12:C2", "length_angstrom": 1.374}
{"bond": "C11:C4", "length_angstrom": 1.399}

{"angle": "C1-C2-C3", "value_degrees": 132.8}
{"angle": "C1-C2-O12", "value_degrees": 115.6}
{"angle": "C3-C2-O12", "value_degrees": 111.6}
{"angle": "C2-C3-C4", "value_degrees": 106.4}
{"angle": "C3-C4-C5", "value_degrees": 135.7}
{"angle": "C3-C4-C11", "value_degrees": 105.2}
{"angle": "C5-C4-C11", "value_degrees": 119.1}
{"angle": "C4-C5-C6", "value_degrees": 118.5}
{"angle": "C5-C6-C7", "value_degrees": 120.9}
{"angle": "C6-C7-C8", "value_degrees": 119.1}
{"angle": "C6-C7-C10", "value_degrees": 121.6}
{"angle": "C8-C7-C10", "value_degrees": 119.2}
{"angle": "C7-C8-N9", "value_degrees": 179.8}
{"angle": "C7-C10-C11", "value_degrees": 115.9}

## Cc1cc2ccc(C=O)cc2o1

{"bond": "C1-C2", "length_angstrom": 1.480}
{"bond": "C2:C3", "length_angstrom": 1.355}
{"bond": "C3:C4", "length_angstrom": 1.438}
{"bond": "C4:C5", "length_angstrom": 1.396}
{"bond": "C5:C6", "length_angstrom": 1.386}
{"bond": "C6:C7", "length_angstrom": 1.403}
{"bond": "C7-C8", "length_angstrom": 1.474}
{"bond": "C8=O9", "length_angstrom": 1.211}
{"bond": "C7:C10", "length_angstrom": 1.395}
{"bond": "C10:C11", "length_angstrom": 1.377}
{"bond": "C11:O12", "length_angstrom": 1.364}
{"bond": "O12:C2", "length_angstrom": 1.372}
{"bond": "C11:C4", "length_angstrom": 1.403}

{"angle": "C1-C2-C3", "value_degrees": 132.8}
{"angle": "C1-C2-O12", "value_degrees": 115.5}
{"angle": "C3-C2-O12", "value_degrees": 111.7}
{"angle": "C2-C3-C4", "value_degrees": 106.4}
{"angle": "C3-C4-C5", "value_degrees": 135.5}
{"angle": "C3-C4-C11", "value_degrees": 105.3}
{"angle": "C5-C4-C11", "value_degrees": 119.2}
{"angle": "C4-C5-C6", "value_degrees": 118.0}
{"angle": "C5-C6-C7", "value_degrees": 121.5}
{"angle": "C6-C7-C8", "value_degrees": 118.9}
{"angle": "C6-C7-C10", "value_degrees": 121.4}
{"angle": "C8-C7-C10", "value_degrees": 119.7}
{"angle": "C7-C8-O9", "value_degrees": 124.5}
{"angle": "C7-C10-C11", "value_degrees": 116.0}

## Cc1cc2ccc(CN)cc2o1

{"bond": "C1-C2", "length_angstrom": 1.480}
{"bond": "C2:C3", "length_angstrom": 1.353}
{"bond": "C3:C4", "length_angstrom": 1.441}
{"bond": "C4:C5", "length_angstrom": 1.396}
{"bond": "C5:C6", "length_angstrom": 1.387}
{"bond": "C6:C7", "length_angstrom": 1.406}
{"bond": "C7-C8", "length_angstrom": 1.508}
{"bond": "C8-N9", "length_angstrom": 1.466}
{"bond": "C7:C10", "length_angstrom": 1.393}
{"bond": "C10:C11", "length_angstrom": 1.384}
{"bond": "C11:O12", "length_angstrom": 1.364}
{"bond": "O12:C2", "length_angstrom": 1.375}
{"bond": "C11:C4", "length_angstrom": 1.397}

{"angle": "C1-C2-C3", "value_degrees": 132.8}
{"angle": "C1-C2-O12", "value_degrees": 115.6}
{"angle": "C3-C2-O12", "value_degrees": 111.6}
{"angle": "C2-C3-C4", "value_degrees": 106.4}
{"angle": "C3-C4-C5", "value_degrees": 136.0}
{"angle": "C3-C4-C11", "value_degrees": 105.3}
{"angle": "C5-C4-C11", "value_degrees": 118.7}
{"angle": "C4-C5-C6", "value_degrees": 118.3}
{"angle": "C5-C6-C7", "value_degrees": 122.1}
{"angle": "C6-C7-C8", "value_degrees": 119.9}
{"angle": "C6-C7-C10", "value_degrees": 119.9}
{"angle": "C8-C7-C10", "value_degrees": 120.1}
{"angle": "C7-C8-N9", "value_degrees": 114.9}
{"angle": "C7-C10-C11", "value_degrees": 117.1}